# Enthalpies of isomers (calculated, isolated molecules, 298.15 K)

## C12H16N2O (±1 kJ/mol)

isomer,enthalpy above the lowest of these (kJ/mol)
O/N=C/CNc1ccc2c(c1)CCCC2,0
O/N=C\CNc1ccc2c(c1)CCCC2,1

## C3H6Br2O (±1.2 kJ/mol)

isomer,enthalpy above the lowest of these (kJ/mol)
OC(CBr)CBr,0
OCCC(Br)Br,25

## C16H23N7 (±4 kJ/mol)

isomer,enthalpy above the lowest of these (kJ/mol)
CC(C)C(C)(C)n1cnnc1/N=N/[C@@H]1CNCc2ccncc21,0
C=CCN(c1nn[nH]n1)c1nc2c(cc1C(C)(C)C)[C@@H](C)N2C,138

## C19H26N3OP (±1.4 kJ/mol)

isomer,enthalpy above the lowest of these (kJ/mol)
CC(=O)[C@@]1(N(C)Cc2cc3cnccc3cn2)CC[C@@H](P(C)C)C1,0
CC(=O)[C@@]1(N(C)Cc2cc3cnccc3cn2)CC[C@H](P(C)C)C1,4

## C8H9NO2 (±0.9 kJ/mol)

isomer,enthalpy above the lowest of these (kJ/mol)
C#C[C@@H](C=C)O/C=C/C(N)=O,0
C#C[C@@H](C=C)O/C=C\C(N)=O,3

## C10H20O (±2 kJ/mol)

isomer,enthalpy above the lowest of these (kJ/mol)
CC(=O)CCCCCC(C)C,0
CC(C)(C)[C@@H]1CC[C@@H](CO)C1,11
CC[C@@H]1CC[C@@H](C)C[C@@H]1OC,24
CC(C)/C=C/[C@@H](O)C(C)(C)C,46
CC(C)[C@@H](CO)CC1CCC1,105